Bonds broken and formed (calculated, gas phase, 298.15 K, bond dissociation enthalpies in kJ/mol, ±2 kJ/mol)

O=P(O)(O)OCC(O)C1CO1 + methane, C -> methanol, CO + O=P(O)(O)OCCC1CO1: ΔH 39.1 kJ/mol
  broken: O-C in O=P(O)(O)OCC(O)C1CO1 400.5, C-H in methane, C 438.0
  formed: O-C in methanol, CO 384.1, C-H in O=P(O)(O)OCCC1CO1 415.3